Electron affinities of radicals (computed, gas phase, 298.15 K, machine-learned potential, ±2 kJ/mol):

radical	anion	electron affinity (kJ/mol)
CO[CH]C(=O)C=CCS	CO[CH-]C(=O)C=CCS	179
COCC(=O)C=CC[S]	COCC(=O)C=CC[S-]	253